**Reaction thermochemistry (calculated, isolated molecules, 298.15 K, from a machine-learned potential, ±0.6 kcal/mol)**

reaction,type,reaction enthalpy (kcal/mol),Gibbs energy of reaction (kcal/mol)
CNC1CNCSC1 + ClCl → CNC1(Cl)CNCSC1 + Cl,chlorination of a saturated carbon,-36.4,-35.2
CNC1CNCSC1 + OO → CNC1CNCS(=O)C1 + O,oxidation of the sulfur atom with hydrogen peroxide,-53.1,-51.3
CNC1CNCSC1 + ClCl → CNC1CSCNC1Cl + Cl,chlorination of a saturated carbon,-34.5,-33.6